Relaxed molecules, calculated positions (Å). Atoms in the order of the SMILES, hydrogens last

atom x y z
C1 3.046 -2.595 0.152
C2 2.401 -1.949 1.134
C3 1.469 -0.887 0.816
C4 0.764 -0.115 1.676
C5 0.842 -0.337 3.164
N6 0.734 0.768 3.930
O7 1.008 -1.454 3.624
C8 -0.010 1.024 1.117
O9 -0.124 2.088 1.709
C10 -0.671 0.871 -0.218
C11 -0.789 2.006 -1.021
C12 -1.430 1.935 -2.247
C13 -1.974 0.717 -2.635
N14 -2.658 0.631 -3.934
O15 -3.173 -0.436 -4.231
O16 -2.667 1.632 -4.633
C17 -1.897 -0.420 -1.848
C18 -1.228 -0.339 -0.633
H19 2.876 -2.347 -0.888
H20 3.748 -3.388 0.366
H21 2.551 -2.207 2.171
H22 1.374 -0.665 -0.242
H23 0.708 0.638 4.924
H24 0.493 1.649 3.506
H25 -0.372 2.940 -0.673
H26 -1.519 2.790 -2.896
H27 -2.349 -1.338 -2.188
H28 -1.156 -1.213 -0.003

Bonds of each atom but hydrogen, with their lengths:
C1: C2 1.341, H19 1.083, H20 1.080
C2: C1 1.341, C3 1.448, H21 1.079
C3: C2 1.448, C4 1.354, H22 1.085
C4: C3 1.354, C5 1.506, C8 1.486
C5: C4 1.506, N6 1.349, O7 1.219
N6: C5 1.349, H23 1.003, H24 1.007
O7: C5 1.219
C8: C4 1.486, O9 1.223, C10 1.498
O9: C8 1.223
C10: C8 1.498, C11 1.395, C18 1.395
C11: C10 1.395, C12 1.385, H25 1.080
C12: C11 1.385, C13 1.389, H26 1.077
C13: C12 1.389, N14 1.471, C17 1.385
N14: C13 1.471, O15 1.221, O16 1.221
O15: N14 1.221
O16: N14 1.221
C17: C13 1.385, C18 1.389, H27 1.078
C18: C10 1.395, C17 1.389, H28 1.080

Double bonds: C1=C2, C3=C4, C5=O7, C8=O9, N14=O15
Aromatic bonds: C10:C11, C10:C18, C11:C12, C12:C13, C13:C17, C17:C18

SMILES: C=C/C=C(\C(N)=O)C(=O)c1ccc([N+](=O)[O-])cc1

atom x y z
N1 -0.373 -1.786 -1.341
C2 -0.951 -1.405 -0.078
C3 -1.872 -0.218 -0.090
C4 -0.500 -0.100 0.521
C5 0.555 0.715 -0.138
C6 0.991 1.998 0.510
C7 1.911 0.804 0.506
H8 -0.994 -2.405 -1.842
H9 0.501 -2.274 -1.202
H10 -1.192 -2.190 0.631
H11 -2.733 -0.224 0.559
H12 -2.011 0.257 -1.051
H13 -0.466 -0.079 1.603
H14 0.537 0.695 -1.218
H15 0.524 2.264 1.446
H16 1.245 2.832 -0.126
H17 2.049 0.281 1.442
H18 2.781 0.835 -0.130

Bonds of each atom but hydrogen, with their lengths:
N1: C2 1.440, H8 1.010, H9 1.011
C2: N1 1.440, C3 1.502, C4 1.505, H10 1.085
C3: C2 1.502, C4 1.507, H11 1.078, H12 1.081
C4: C2 1.505, C3 1.507, C5 1.487, H13 1.083
C5: C4 1.487, C6 1.502, C7 1.504, H14 1.080
C6: C5 1.502, C7 1.507, H15 1.079, H16 1.079
C7: C5 1.504, C6 1.507, H17 1.081, H18 1.078

SMILES: N[C@@H]1C[C@@H]1C1CC1

atom x y z
C1 2.819 -0.882 1.025
C2 2.529 -0.696 -0.260
C3 1.150 -0.505 -0.809
O4 0.214 -0.455 0.272
C5 -1.048 -0.822 -0.026
O6 -1.409 -1.199 -1.109
C7 -1.963 -0.641 1.157
C8 -2.850 0.560 0.920
F9 -2.051 1.698 0.814
C10 1.118 0.764 -1.666
N11 0.387 1.792 -1.192
O12 1.763 0.794 -2.695
H13 3.844 -1.011 1.339
H14 2.049 -0.907 1.781
H15 3.304 -0.663 -1.014
H16 0.884 -1.321 -1.479
H17 -2.593 -1.526 1.236
H18 -1.391 -0.514 2.073
H19 -3.401 0.461 -0.013
H20 -3.536 0.719 1.749
H21 0.339 2.624 -1.750
H22 -0.156 1.727 -0.351

Bonds of each atom but hydrogen, with their lengths:
C1: C2 1.330, H13 1.080, H14 1.079
C2: C1 1.330, C3 1.497, H15 1.082
C3: C2 1.497, O4 1.431, C10 1.532, H16 1.089
O4: C3 1.431, C5 1.348
C5: O4 1.348, O6 1.202, C7 1.506
O6: C5 1.202
C7: C5 1.506, C8 1.512, H17 1.089, H18 1.087
C8: C7 1.512, F9 1.395, H19 1.088, H20 1.088
F9: C8 1.395
C10: C3 1.532, N11 1.348, O12 1.215
N11: C10 1.348, H21 1.003, H22 1.003
O12: C10 1.215

Double bonds: C1=C2, C5=O6, C10=O12

SMILES: C=C[C@@H](OC(=O)CCF)C(N)=O

atom x y z
C1 -1.396 3.308 0.459
C2 -1.556 2.208 -0.276
C3 -0.727 0.967 -0.165
O4 0.257 1.140 0.829
C5 1.069 0.073 1.037
C6 1.029 -1.098 0.394
N7 1.921 -2.137 0.695
C8 1.899 -3.324 0.019
C9 2.955 -4.316 0.432
O10 1.098 -3.551 -0.869
O11 -2.485 2.007 -1.245
C12 -3.370 3.083 -1.491
H13 -2.019 4.179 0.344
H14 -0.611 3.324 1.195
H15 -0.260 0.759 -1.133
H16 -1.374 0.120 0.082
H17 1.788 0.280 1.818
H18 0.334 -1.347 -0.390
H19 2.601 -2.007 1.421
H20 2.518 -5.310 0.426
H21 3.376 -4.107 1.413
H22 3.758 -4.296 -0.306
H23 -4.034 2.755 -2.282
H24 -3.949 3.319 -0.597
H25 -2.823 3.970 -1.809

Bonds of each atom but hydrogen, with their lengths:
C1: C2 1.333, H13 1.077, H14 1.076
C2: C1 1.333, C3 1.497, O11 1.357
C3: C2 1.497, O4 1.409, H15 1.095, H16 1.094
O4: C3 1.409, C5 1.357
C5: O4 1.357, C6 1.337, H17 1.082
C6: C5 1.337, N7 1.402, H18 1.077
N7: C6 1.402, C8 1.366, H19 1.003
C8: N7 1.366, C9 1.507, O10 1.217
C9: C8 1.507, H20 1.086, H21 1.088, H22 1.091
O10: C8 1.217
O11: C2 1.357, C12 1.415
C12: O11 1.415, H23 1.084, H24 1.091, H25 1.090

Double bonds: C1=C2, C5=C6, C8=O10

SMILES: C=C(CO/C=C/NC(C)=O)OC

atom x y z
C1 -1.383 2.827 -0.966
S2 -1.466 2.572 -2.742
O3 -0.335 3.327 -3.331
C4 -0.984 0.815 -2.750
C5 0.271 0.571 -1.968
N6 1.421 1.047 -2.197
O7 0.013 -0.202 -0.891
C8 1.131 -0.445 -0.011
Si9 0.468 -1.340 1.510
C10 -0.822 -0.247 2.302
C11 1.902 -1.620 2.670
C12 -0.292 -2.960 0.985
H13 -0.357 2.670 -0.639
H14 -2.068 2.143 -0.466
H15 -1.681 3.857 -0.792
H16 -1.819 0.237 -2.359
H17 -0.841 0.591 -3.805
H18 1.388 1.651 -3.014
H19 1.892 -1.015 -0.550
H20 1.597 0.511 0.245
H21 -1.214 -0.692 3.217
H22 -0.406 0.729 2.556
H23 -1.659 -0.089 1.621
H24 2.674 -2.235 2.206
H25 1.570 -2.132 3.574
H26 2.359 -0.677 2.972
H27 0.453 -3.617 0.533
H28 -0.727 -3.485 1.836
H29 -1.081 -2.793 0.252

Bonds of each atom but hydrogen, with their lengths:
C1: S2 1.796, H13 1.088, H14 1.090, H15 1.086
S2: C1 1.796, O3 1.482, C4 1.822
O3: S2 1.482
C4: S2 1.822, C5 1.499, H16 1.088, H17 1.088
C5: C4 1.499, N6 1.266, O7 1.351
N6: C5 1.266, H18 1.017
O7: C5 1.351, C8 1.443
C8: O7 1.443, Si9 1.885, H19 1.093, H20 1.094
Si9: C8 1.885, C10 1.867, C11 1.866, C12 1.865
C10: Si9 1.867, H21 1.090, H22 1.091, H23 1.091
C11: Si9 1.866, H24 1.091, H25 1.091, H26 1.091
C12: Si9 1.865, H27 1.091, H28 1.090, H29 1.090

Double bonds: S2=O3, C5=N6

SMILES: C[S@@](=O)CC(=N)OC[Si](C)(C)C

atom x y z
C1 -1.559 -0.421 -2.809
O2 -0.281 -1.012 -2.964
C3 0.536 -0.940 -1.897
C4 0.283 -0.376 -0.703
C5 1.290 -0.394 0.336
C6 1.178 0.117 1.581
C7 0.009 0.788 2.101
C8 -0.119 1.300 3.332
Cl9 1.127 1.238 4.525
H10 -2.077 -0.569 -3.751
H11 -2.113 -0.903 -2.003
H12 -1.468 0.646 -2.599
H13 1.485 -1.415 -2.106
H14 -0.669 0.094 -0.508
H15 2.228 -0.874 0.077
H16 2.022 0.025 2.251
H17 -0.857 0.901 1.462
H18 -1.013 1.794 3.674

Bonds of each atom but hydrogen, with their lengths:
C1: O2 1.417, H10 1.085, H11 1.090, H12 1.091
O2: C1 1.417, C3 1.346
C3: O2 1.346, C4 1.345, H13 1.082
C4: C3 1.345, C5 1.447, H14 1.079
C5: C4 1.447, C6 1.350, H15 1.085
C6: C5 1.350, C7 1.445, H16 1.082
C7: C6 1.445, C8 1.339, H17 1.082
C8: C7 1.339, Cl9 1.726, H18 1.077
Cl9: C8 1.726

Double bonds: C3=C4, C5=C6, C7=C8

SMILES: CO/C=C/C=C\C=C/Cl

atom x y z
N1 -6.096 3.170 0.423
C2 -4.984 2.858 0.340
C3 -3.607 2.476 0.233
C4 -2.620 3.452 0.107
C5 -1.291 3.072 0.003
C6 -0.918 1.724 0.022
C7 0.499 1.392 -0.093
C8 1.037 0.156 -0.096
C9 2.459 -0.050 -0.218
C10 3.099 -1.243 -0.234
C11 2.448 -2.525 -0.128
C12 3.126 -3.677 -0.151
N13 2.427 -4.942 -0.041
O14 3.130 -5.945 -0.075
O15 1.209 -4.942 0.077
C16 -1.923 0.756 0.151
C17 -3.253 1.123 0.255
H18 -2.897 4.497 0.094
H19 -0.526 3.830 -0.094
H20 1.171 2.239 -0.185
H21 0.396 -0.711 -0.006
H22 3.062 0.847 -0.305
H23 4.177 -1.246 -0.332
H24 1.374 -2.588 -0.026
H25 4.191 -3.800 -0.248
H26 -1.669 -0.294 0.171
H27 -4.023 0.372 0.355

Bonds of each atom but hydrogen, with their lengths:
N1: C2 1.158
C2: N1 1.158, C3 1.433
C3: C2 1.433, C4 1.394, C17 1.399
C4: C3 1.394, C5 1.386, H18 1.081
C5: C4 1.386, C6 1.399, H19 1.081
C6: C5 1.399, C7 1.460, C16 1.401
C7: C6 1.460, C8 1.348, H20 1.085
C8: C7 1.348, C9 1.442, H21 1.082
C9: C8 1.442, C10 1.354, H22 1.084
C10: C9 1.354, C11 1.442, H23 1.082
C11: C10 1.442, C12 1.337, H24 1.081
C12: C11 1.337, N13 1.449, H25 1.076
N13: C12 1.449, O14 1.225, O15 1.224
O14: N13 1.225
O15: N13 1.224
C16: C6 1.401, C17 1.384, H26 1.080
C17: C3 1.399, C16 1.384, H27 1.080

Double bonds: C7=C8, C9=C10, C11=C12, N13=O14
Triple bond: N1#C2
Aromatic bonds: C3:C4, C3:C17, C4:C5, C5:C6, C6:C16, C16:C17

SMILES: N#Cc1ccc(/C=C/C=C\C=C\[N+](=O)[O-])cc1

atom x y z
Cl1 -5.016 -0.341 1.254
C2 -3.885 -1.700 1.594
C3 -2.465 -1.295 1.381
C4 -1.747 -0.672 2.397
C5 -0.428 -0.283 2.191
C6 0.201 -0.509 0.969
C7 1.641 -0.109 0.751
C8 1.856 0.650 -0.534
C9 1.243 1.890 -0.729
C10 1.418 2.589 -1.914
C11 2.206 2.055 -2.931
C12 2.818 0.822 -2.750
C13 2.642 0.126 -1.557
C14 -0.524 -1.129 -0.049
C15 -1.840 -1.519 0.155
H16 -4.177 -2.506 0.928
H17 -4.073 -1.992 2.622
H18 -2.223 -0.482 3.350
H19 0.118 0.201 2.991
H20 2.267 -1.004 0.742
H21 1.972 0.496 1.597
H22 0.620 2.301 0.056
H23 0.938 3.548 -2.049
H24 2.338 2.597 -3.857
H25 3.430 0.400 -3.534
H26 3.122 -0.836 -1.417
H27 -0.057 -1.298 -1.010
H28 -2.392 -1.995 -0.646

Bonds of each atom but hydrogen, with their lengths:
Cl1: C2 1.800
C2: Cl1 1.800, C3 1.492, H16 1.086, H17 1.085
C3: C2 1.492, C4 1.391, C15 1.394
C4: C3 1.391, C5 1.391, H18 1.082
C5: C4 1.391, C6 1.393, H19 1.083
C6: C5 1.393, C7 1.510, C14 1.395
C7: C6 1.510, C8 1.508, H20 1.092, H21 1.091
C8: C7 1.508, C9 1.397, C13 1.392
C9: C8 1.397, C10 1.387, H22 1.083
C10: C9 1.387, C11 1.393, H23 1.081
C11: C10 1.393, C12 1.388, H24 1.081
C12: C11 1.388, C13 1.392, H25 1.080
C13: C8 1.392, C12 1.392, H26 1.084
C14: C6 1.395, C15 1.388, H27 1.082
C15: C3 1.394, C14 1.388, H28 1.083

Aromatic bonds: C3:C4, C3:C15, C4:C5, C5:C6, C6:C14, C8:C9, C8:C13, C9:C10, C10:C11, C11:C12, C12:C13, C14:C15

SMILES: ClCc1ccc(Cc2ccccc2)cc1